Heats of reaction (calculated, isolated molecules, 298.15 K, ±0.4 to 1 kcal/mol)

reaction: type | ΔH (kcal/mol) | ΔG (kcal/mol)
- COC(=O)c1nc(C(C)C)cs1 → COC(=O)c1nc(C2CC2)cs1 + [H][H] (hydrogen): reverse of the opening of the three-membered ring with hydrogen | 36.4 | 28.6
- COC=O (methyl formate) + Cc1nc(C2CC2)cs1 → COC(=O)c1nc(C2CC2)cs1 + C (methane): reverse of the exchange of groups with methane | -6.7 | -3.9
- CC(=O)NC1CCN(C2CC2)C1Cl + Cl (hydrogen chloride) → CC(=O)NC1CCN(C2CC2)C1 + ClCl (chlorine): reverse of the chlorination of a saturated carbon | 36.9 | 36.4
- CC(=O)NC1CCN(C(C)C)C1 → CC(=O)NC1CCN(C2CC2)C1 + [H][H] (hydrogen): reverse of the opening of the three-membered ring with hydrogen | 37.3 | 29.2
- CC(O)CNC(=O)CC1CC1 → CC(=O)CNC(=O)CC1CC1 + [H][H] (hydrogen): reverse of the hydrogenation of the C=O bond | 14.7 | 4.5
- CC(CNC(=O)CC1CC1)=NO + O (water) → CC(=O)CNC(=O)CC1CC1 + NO (hydroxylamine): reverse of the oxime formation | 9.9 | 8.1
- O=[N+]([O-])c1ccc(CCl)cc1-c1ccc(F)cc1 + O (water) → Fc1ccc(-c2cccc(CCl)c2)cc1 + O[N+](=O)[O-] (nitric acid): reverse of the nitration of the aromatic ring with nitric acid | 25.4 | 24.0
- Fc1ccc(-c2cccc(CCl)c2)c(Cl)c1 + Cl (hydrogen chloride) → Fc1ccc(-c2cccc(CCl)c2)cc1 + ClCl (chlorine): reverse of the chlorination of the aromatic ring | 27.0 | 26.3
- NC1CCC2CSCCC12 + O=C(O)Cc1ncno1 → O=C(Cc1ncno1)NC1CCC2CSCCC21 + O (water): reverse of the hydrolysis of the C(=O)-N bond | -9.7 | -6.6
- O=C(Cc1nc(Cl)no1)NC1CCC2CSCCC21 + Cl (hydrogen chloride) → O=C(Cc1ncno1)NC1CCC2CSCCC21 + ClCl (chlorine): reverse of the chlorination of the aromatic ring | 25.6 | 25.2
- CO (methanol) + CSc1nc(C)c[nH]1 → CSc1nc(CO)c[nH]1 + C (methane): reverse of the exchange of groups with methane | -5.3 | -3.3
- CSc1nc(C(O)Cl)c[nH]1 + Cl (hydrogen chloride) → CSc1nc(CO)c[nH]1 + ClCl (chlorine): reverse of the chlorination of a saturated carbon | 33.6 | 32.5
- COC(=O)C1(C(O)(OC)C2CCCC2)CN1 → COC(=O)C1(C(=O)C2CCCC2)CN1 + CO (methanol): reverse of the addition of methanol to the carbonyl group | 8.8 | -5.1
- COC(=O)C1(C(O)(O)C2CCCC2)CN1 → COC(=O)C1(C(=O)C2CCCC2)CN1 + O (water): reverse of the hydration of the carbonyl group | 7.5 | -4.2
- ClC(Br)C(Cl)Br → ClC=CCl + BrBr (bromine): reverse of the addition of bromine to the C=C bond | 20.3 | 9.0
- ClCCCl → ClC=CCl + [H][H] (hydrogen): reverse of the hydrogenation of the C=C bond | 31.9 | 23.4